Enthalpies of homolysis, calculated (gas phase, 298.15 K, machine-learned potential, ±0.4 kcal/mol)

CC(=O)CC=CCO

| bond | radicals formed | enthalpy of homolysis (kcal/mol) |
| --- | --- | --- |
| C-C | methyl radical ([CH3]) + O=[C]CC=CCO | 84.9 |
| C-C | acetyl radical (C[C]=O) + [CH2]C=CCO | 69.1 |
| C-C | [CH2]C(C)=O + [CH]=CCO | 95.7 |
| C-C | [CH]=CCC(C)=O + [CH2]O | 98.3 |
| C-O | [CH2]C=CCC(C)=O + hydroxyl radical ([OH]) | 79.9 |
| C-H | [CH2]C(=O)CC=CCO + hydrogen atom ([H]) | 96.4 |
| C-H | CC(=O)[CH]C=CCO + hydrogen atom ([H]) | 81.0 |
| C-H | CC(=O)C[C]=CCO + hydrogen atom ([H]) | 107.4 |
| C-H | CC(=O)CC=[C]CO + hydrogen atom ([H]) | 107.6 |
| C-H | CC(=O)CC=C[CH]O + hydrogen atom ([H]) | 77.5 |
| O-H | CC(=O)CC=CC[O] + hydrogen atom ([H]) | 106.3 |

CC(=O)CC=CF

| bond | radicals formed | enthalpy of homolysis (kcal/mol) |
| --- | --- | --- |
| C-C | methyl radical ([CH3]) + O=[C]CC=CF | 85.0 |
| C-C | acetyl radical (C[C]=O) + [CH2]C=CF | 68.9 |
| C-C | [CH2]C(C)=O + [CH]=CF | 98.9 |
| C-F | [CH]=CCC(C)=O + fluorine atom ([F]) | 124.5 |
| C-H | [CH2]C(=O)CC=CF + hydrogen atom ([H]) | 96.5 |
| C-H | CC(=O)[CH]C=CF + hydrogen atom ([H]) | 80.6 |
| C-H | CC(=O)C[C]=CF + hydrogen atom ([H]) | 113.2 |
| C-H | CC(=O)CC=[C]F + hydrogen atom ([H]) | 113.6 |

CC(=O)CC=CO

| bond | radicals formed | enthalpy of homolysis (kcal/mol) |
| --- | --- | --- |
| C-C | methyl radical ([CH3]) + O=[C]CC=CO | 86.9 |
| C-C | acetyl radical (C[C]=O) + [CH2]C=CO | 70.4 |
| C-C | [CH2]C(C)=O + [CH]=CO | 99.4 |
| C-O | [CH]=CCC(C)=O + hydroxyl radical ([OH]) | 112.6 |
| C-H | [CH2]C(=O)CC=CO + hydrogen atom ([H]) | 96.2 |
| C-H | CC(=O)[CH]C=CO + hydrogen atom ([H]) | 73.2 |
| C-H | CC(=O)C[C]=CO + hydrogen atom ([H]) | 111.3 |
| C-H | CC(=O)CC=[C]O + hydrogen atom ([H]) | 109.9 |
| O-H | CC(=O)CC=C[O] + hydrogen atom ([H]) | 85.2 |